Calculated proton affinities (isolated molecules, 298.15 K, from a machine-learned potential, ±0.7 kcal/mol):

**O=C(O)C1(C(=O)Cc2nncs2)COc2ncnnc21**

ion formed: atom | proton affinity (kcal/mol)
O=C(O)C1(C(=O)Cc2nncs2)COc2nc[nH+]nc21: N | 222.0
O=C(O)C1(C(=O)Cc2nncs2)COc2ncn[nH+]c21: N | 221.6
O=C(O)C1(C(=O)Cc2[nH+]ncs2)COc2ncnnc21: N | 219.0
O=C(O)C1(C(=O)Cc2n[nH+]cs2)COc2ncnnc21: N | 216.5
O=C(O)C1(C(=O)Cc2nncs2)COc2[nH+]cnnc21: N | 212.9
O=C(O)C1(C(=O)Cc2nncs2)C[OH+]c2ncnnc21: O | 176.9

**O=C(O)C1(C(F)CO)CCCC1**

OCC(F)C1(C(O)=[OH+])CCCC1: O | 208.9

**O=C(O)C1(CCCN2CCCCC2C(F)F)CCCN1**

O=C(O)C1(CCCN2CCCCC2C(F)F)CCC[NH2+]1: N | 243.2
O=C(O)C1(CCC[NH+]2CCCCC2C(F)F)CCCN1: N | 236.7